## Proton affinities, computed (isolated molecules, 298.15 K, ±0.5 kcal/mol)

### COc1cccc(C=CCc2ccccc2)c1

ion formed: atom | proton affinity (kcal/mol)
- C[OH+]c1cccc(C=CCc2ccccc2)c1: O | 196.9

### O=C1C=C(C(F)F)C(=O)O1

- O=C1OC(=[OH+])C=C1C(F)F: O | 177.9
- O=C1C=C(C(F)F)C(=[OH+])O1: O | 177.3

### C#Cc1cccc(C(=O)OCC(C)(C)C)c1

- C#Cc1cccc(C(=[OH+])OCC(C)(C)C)c1: O | 204.8
- C#Cc1cccc(C(=O)[OH+]CC(C)(C)C)c1: O | 185.3

### Cc1cccc(NC(=O)CC(C)(C)C)c1

- Cc1cccc(NC(=[OH+])CC(C)(C)C)c1: O | 217.7

### C=CSC(C=C)C(C)(C)C

- C=C[SH+]C(C=C)C(C)(C)C: S | 204.8

### CC(C)CC(=O)C=CCc1ccccc1

- CC(C)CC(=[OH+])C=CCc1ccccc1: O | 211.3

### COC(=O)C1CCCCC1C

- COC(=[OH+])C1CCCCC1C: O | 203.9
- C[OH+]C(=O)C1CCCCC1C: O | 184.8

### CC(CN)CC1CC1

- CC(C[NH3+])CC1CC1: N | 226.7

### CN(C)C(O)C(=O)OCS

- C[NH+](C)C(O)C(=O)OCS: N | 226.8
- CN(C)C(O)C(=[OH+])OCS: O | 204.3
- CN(C)C(O)C(=O)OC[SH2+]: S | 184.9

### O=P(O)(O)OC=COC(F)(F)F

- OP(O)(=[OH+])OC=COC(F)(F)F: O | 202.4
- O=P(O)([OH2+])OC=COC(F)(F)F: O | 173.3
- O=P(O)(O)[OH+]C=COC(F)(F)F: O | 171.3

### CC(C)C1CCN(Br)C(=O)C1

- CC(C)C1CCN(Br)C(=[OH+])C1: O | 216.5